Tautomers, calculated (isolated molecules, 298.15 K, from a machine-learned potential, ±0.4 kcal/mol)

tautomer A	tautomer B	ΔH (A to B) (kcal/mol)	ΔG (A to B) (kcal/mol)	B at equilibrium (%)
NC(=O)C(O)C=CC=O	N=C(O)C(=O)CCC=O	0.6	0.0	52
NC(=O)C(O)C=CC=O	N=C(O)C(O)C=CC=O	15.2	14.2	<1
NC(=O)C(O)C=CC=O	NC(=O)C(O)=CC=CO	-1.6	-1.8	95
NC(=O)C(O)C=CC=O	NC(=O)C(=O)CCC=O	-10.4	-11.7	>99
O=C(C=CCO)CF	OCC=CC(O)=CF	7.4	8.0	<1
O=CC=CC(O)[N+](=O)[O-]	O=CC=CC(O)=[N+]([O-])O	2.5	2.8	<1
O=CC=CC(O)[N+](=O)[O-]	O=[N+]([O-])C(O)=CC=CO	1.1	1.8	5
O=CC=CC(O)[N+](=O)[O-]	O=CCC=C(O)[N+](=O)[O-]	-1.6	-1.2	88
O=CC=CC(O)[N+](=O)[O-]	O=C(CC=CO)[N+](=O)[O-]	-0.1	0.3	38
C#CCC(O)CC(C)=O	C#CCC(O)CC(=C)O	12.0	12.8	<1
C#CCC(O)CC(C)=O	C#CCC(O)C=C(C)O	9.9	10.6	<1
C=C(C)C(O)CC(C)=O	C=C(C)C(O)C=C(C)O	9.4	10.0	<1
C=C(C)C(O)CC(C)=O	C=C(O)CC(O)C(=C)C	11.6	12.6	<1
C=C(C)CC(=O)CCO	CC(C)=CC(O)=CCO	7.9	7.9	<1
C=C(C)CC(=O)CCO	C=C(C)CC(O)=CCO	10.6	10.8	<1
C=C(C)CC(=O)CCO	C=C(C)C=C(O)CCO	8.4	8.6	<1
C=C(C)CC(=O)CCO	CC(C)=CC(=O)CCO	-2.9	-3.4	>99
CC(=O)CC(O)C(C)=O	C=C(O)C(O)C=C(C)O	22.2	22.8	<1
CC(=O)CC(O)C(C)=O	C=C(O)CC(O)C(=C)O	25.0	26.0	<1
CC(=O)CC(O)C(C)=O	C=C(O)C=C(O)C(C)O	19.2	19.8	<1
CC(=O)CC(O)C(C)=O	C=C(O)CC(=O)C(C)O	12.9	13.5	<1
CC(=O)CC(O)C(C)C	CC(O)=CC(O)C(C)C	9.8	10.9	<1
CC(=O)CC(O)C(C)C	C=C(O)CC(O)C(C)C	11.9	13.1	<1